# Heats of reaction, calculated (gas phase, 298.15 K, ±0.7 kcal/mol)

reaction: type | ΔH (kcal/mol) | Gibbs energy of reaction (kcal/mol)
- CNC(=O)N1CCC(OC)CC1 + water (O) → COC1CCN(C(=O)O)CC1 + methylamine (CN): reverse of the condensation of the acid with methylamine | 2.5 | 1.7
- COC1(Cl)CCN(C(=O)O)CC1 + hydrogen chloride (Cl) → COC1CCN(C(=O)O)CC1 + chlorine (ClCl): reverse of the chlorination of a saturated carbon | 35.8 | 34.5
- O=C(O)N1CCC(OCCl)CC1 + hydrogen chloride (Cl) → COC1CCN(C(=O)O)CC1 + chlorine (ClCl): reverse of the chlorination of a saturated carbon | 32.5 | 31.5
- COC(=O)N1CCC(OC)CC1 + water (O) → COC1CCN(C(=O)O)CC1 + methanol (CO): reverse of the esterification with methanol | 4.1 | 2.9
- COC1(Cl)CCN(C(F)(F)F)CC1 + hydrogen chloride (Cl) → COC1CCN(C(F)(F)F)CC1 + chlorine (ClCl): reverse of the chlorination of a saturated carbon | 35.2 | 34.0
- COC1CCN(C(F)(F)F)CC1Cl + hydrogen chloride (Cl) → COC1CCN(C(F)(F)F)CC1 + chlorine (ClCl): reverse of the chlorination of a saturated carbon | 29.1 | 28.8
- COC1CCN(C=O)CC1 + hydrogen ([H][H]) → COC1CCN(CO)CC1: reverse of the loss of hydrogen from the alcohol | -1.0 | 7.6
- OCN1CCC(OCCl)CC1 + hydrogen chloride (Cl) → COC1CCN(CO)CC1 + chlorine (ClCl): reverse of the chlorination of a saturated carbon | 32.8 | 31.8
- COC1CCN(C(O)Cl)CC1 + hydrogen chloride (Cl) → COC1CCN(CO)CC1 + chlorine (ClCl): reverse of the chlorination of a saturated carbon | 32.5 | 31.7